Calculated geometry and vibrations (isolated molecules, Å, at the energy minimum)

N#Cc1ccc(Cc2ccccc2)o1, C12H9NO:

Vibrational wavenumbers, cm⁻¹: 22, 30, 60, 132, 133, 230, 233, 294, 331, 410, 468, 478, 544, 563, 622, 623, 630, 655, 697, 713, 785, 812, 838, 860, 879, 932, 946, 982, 988, 989, 1008, 1020, 1038, 1050, 1102, 1173, 1200, 1201, 1208, 1227, 1240, 1264, 1333, 1342, 1363, 1409, 1486, 1490, 1536, 1569, 1634, 1636, 1656, 2282, 3041, 3083, 3172, 3175, 3189, 3199, 3210, 3267, 3278
Zero-point energy: 111.4 kcal/mol
Entropy at 298.15 K (vibrations below 60 cm^-1 counted as 60): 446.5 J/(mol K)
Rotational constants (GHz): 2.596, 0.299, 0.294

23
C12H9NO
H 0.46 -2.07 -0.72
C -3.18 -1.36 0.53
H 2.72 1.58 -2.65
C -1.70 0.25 0.17
N -5.21 -2.89 0.95
H 1.30 -0.40 -2.27
C 2.86 2.08 -0.57
O -1.95 -1.95 0.45
H 2.82 2.32 1.56
C 1.26 -0.17 -0.14
C 0.37 -1.36 0.10
H 3.48 2.95 -0.74
H -1.23 1.21 0.01
C 2.49 1.73 0.72
C -1.06 -0.95 0.23
H -3.90 0.68 0.40
C -3.08 -0.02 0.38
H 0.66 -1.88 1.01
H 1.41 0.33 1.94
C 2.43 1.32 -1.65
C 1.70 0.61 0.94
C 1.64 0.19 -1.43
C -4.29 -2.21 0.76

CN[C@@H]1CC[C@@H](C(=O)c2ncc(O)nn2)C[C@@H]1[Si](C)(C)C, C14H24N4O2Si:

Vibrational wavenumbers, cm⁻¹: 14, 31, 39, 45, 60, 75, 104, 113, 122, 146, 152, 157, 166, 179, 181, 194, 203, 219, 243, 245, 280, 299, 314, 334, 338, 374, 400, 410, 419, 481, 489, 514, 551, 579, 614, 628, 647, 656, 676, 695, 696, 699, 709, 739, 764, 781, 793, 827, 845, 855, 861, 865, 872, 895, 912, 920, 955, 963, 1003, 1032, 1055, 1061, 1064, 1078, 1127, 1148, 1160, 1163, 1168, 1183, 1187, 1203, 1237, 1266, 1278, 1281, 1288, 1309, 1310, 1312, 1330, 1349, 1353, 1370, 1383, 1393, 1402, 1418, 1456, 1457, 1461, 1465, 1468, 1468, 1473, 1481, 1485, 1486, 1493, 1508, 1511, 1530, 1590, 1618, 1764, 2975, 2989, 3019, 3023, 3024, 3026, 3026, 3031, 3048, 3051, 3071, 3076, 3088, 3096, 3097, 3102, 3104, 3106, 3115, 3116, 3125, 3189, 3524, 3765
Zero-point energy: 235.5 kcal/mol
Entropy at 298.15 K (vibrations below 60 cm^-1 counted as 60): 666.6 J/(mol K)
Rotational constants (GHz): 0.452, 0.178, 0.146

45
C14H24N4O2Si
H -1.95 2.81 -3.01
H 1.49 0.14 0.23
C 3.20 -3.45 -1.41
H -0.64 -0.68 -0.80
N 4.24 -2.03 0.20
C 2.00 -2.50 0.24
H 0.34 0.18 -3.29
H 1.70 0.72 -2.31
C 0.31 3.18 -0.66
H -0.35 3.58 0.11
N -2.10 1.59 1.22
C -0.90 -1.06 2.44
H 6.15 -2.47 -0.91
H -3.76 1.13 2.52
H 0.45 3.96 -1.42
H -2.53 1.17 -2.69
H -2.78 0.24 -0.16
H -2.16 -1.82 0.88
C -1.97 0.29 0.56
H -1.00 -1.97 3.03
C 0.45 -1.05 1.71
C 0.67 -2.34 0.95
H -3.45 2.84 2.21
H 0.59 1.06 1.39
H -1.41 1.69 1.95
H -4.15 1.83 0.95
C -2.08 2.06 -2.23
H -0.89 -0.23 3.16
H -2.77 2.45 -1.49
C 0.76 1.03 -2.76
Si -0.43 1.65 -1.44
N 2.02 -3.30 -0.85
C -0.64 0.24 -0.20
C 0.55 0.16 0.77
O -0.13 -3.24 0.89
O 5.52 -2.98 -1.43
C -2.09 -0.92 1.50
C -3.43 1.85 1.76
H 0.98 1.81 -3.49
N 3.03 -1.86 0.76
C 4.32 -2.81 -0.86
H -3.01 -0.87 2.08
H 1.28 2.97 -0.22
H 3.28 -4.06 -2.30
H 1.27 -0.99 2.43